## Enthalpies of homolysis (computed, isolated molecules, 298.15 K, from a machine-learned potential, ±0.5 kcal/mol)

### CC(=O)C1CCC1S

| bond | radicals formed | enthalpy of homolysis (kcal/mol) |
| --- | --- | --- |
| C-C | methyl radical ([CH3]) + O=[C]C1CCC1S | 85.4 |
| C-C | acetyl radical (C[C]=O) + SC1[CH]CC1 | 84.8 |
| C-S | CC(=O)C1[CH]CC1 + sulfanyl radical ([SH]) | 76.8 |
| C-H | [CH2]C(=O)C1CCC1S + hydrogen atom ([H]) | 96.4 |
| C-H | CC(=O)[C]1CCC1S + hydrogen atom ([H]) | 91.4 |
| C-H | CC(=O)C1[CH]CC1S + hydrogen atom ([H]) | 102.1 |
| C-H | CC(=O)C1C[CH]C1S + hydrogen atom ([H]) | 100.2 |
| C-H | CC(=O)C1CC[C]1S + hydrogen atom ([H]) | 94.7 |
| S-H | CC(=O)C1CCC1[S] + hydrogen atom ([H]) | 87.0 |

### CCCC(O)CCl

| bond | radicals formed | enthalpy of homolysis (kcal/mol) |
| --- | --- | --- |
| C-C | methyl radical ([CH3]) + [CH2]CC(O)CCl | 89.5 |
| C-C | ethyl radical ([CH2]C) + [CH2]C(O)CCl | 89.7 |
| C-C | [CH2]CC + O[CH]CCl | 86.0 |
| C-O | CCC[CH]CCl + hydroxyl radical ([OH]) | 95.8 |
| C-C | CCC[CH]O + [CH2]Cl | 87.2 |
| C-Cl | [CH2]C(O)CCC + chlorine atom ([Cl]) | 86.7 |
| C-H | [CH2]CCC(O)CCl + hydrogen atom ([H]) | 101.8 |
| C-H | C[CH]CC(O)CCl + hydrogen atom ([H]) | 99.1 |
| C-H | CC[CH]C(O)CCl + hydrogen atom ([H]) | 100.5 |
| C-H | CCC[C](O)CCl + hydrogen atom ([H]) | 93.5 |
| O-H | CCCC([O])CCl + hydrogen atom ([H]) | 107.8 |
| C-H | CCCC(O)[CH]Cl + hydrogen atom ([H]) | 99.4 |

### C1CC2CNCC2CO1

| bond | radicals formed | enthalpy of homolysis (kcal/mol) |
| --- | --- | --- |
| C-H | [CH]1CC2CNCC2CO1 + hydrogen atom ([H]) | 95.1 |
| C-H | [CH]1COCC2CNCC12 + hydrogen atom ([H]) | 100.1 |
| C-H | C1C[C]2CNCC2CO1 + hydrogen atom ([H]) | 95.7 |
| C-H | [CH]1NCC2COCCC12 + hydrogen atom ([H]) | 90.2 |
| N-H | C1CC2C[N]CC2CO1 + hydrogen atom ([H]) | 91.1 |
| C-H | [CH]1NCC2CCOCC12 + hydrogen atom ([H]) | 90.5 |
| C-H | C1CC2CNC[C]2CO1 + hydrogen atom ([H]) | 97.0 |
| C-H | [CH]1OCCC2CNCC12 + hydrogen atom ([H]) | 95.4 |